Geometry and vibrations (calculated, gas phase, Å, at the energy minimum):

C=NOC(=O)CB(O)O, C3H6BNO4

Vibrational wavenumbers, cm⁻¹: 28, 63, 85, 138, 168, 254, 321, 369, 417, 486, 503, 583, 621, 761, 772, 799, 802, 877, 901, 977, 1003, 1035, 1112, 1124, 1173, 1201, 1316, 1397, 1425, 1440, 1465, 1674, 1805, 3039, 3124, 3127, 3254, 3704, 3853
Zero-point energy: 67.5 kcal/mol
Entropy at 298.15 K (vibrations below 60 cm^-1 counted as 60): 404.6 J/(mol K)
Rotational constants (GHz): 4.823, 0.746, 0.664

15
C=NOC(=O)CB(O)O C3H6BNO4
C -1.3582 -2.5127 -2.2050
N -0.5495 -2.2412 -1.2632
O -0.8212 -0.9241 -0.8099
C 0.0477 -0.5074 0.1537
O 0.9699 -1.1638 0.5575
C -0.3244 0.8634 0.6274
B 0.9094 1.7243 1.1349
O 2.0992 1.1755 1.4701
O 0.7167 3.0659 1.2530
H -1.2628 -3.4975 -2.6362
H -2.1021 -1.8111 -2.5649
H -0.9926 0.7218 1.4834
H -0.9107 1.3850 -0.1254
H 2.0784 0.2181 1.3310
H 1.5002 3.5037 1.5936

C[C@]1(O)CCCO[C@H](Oc2cc([Si](C)(C)C)ccn2)CC1, C16H27NO3Si

Vibrational wavenumbers, cm⁻¹: 14, 20, 35, 56, 79, 90, 106, 153, 156, 158, 171, 178, 190, 196, 198, 208, 220, 234, 242, 254, 258, 274, 285, 296, 346, 367, 379, 395, 424, 435, 458, 474, 488, 508, 574, 599, 624, 636, 658, 678, 704, 706, 717, 728, 759, 770, 776, 796, 825, 834, 864, 866, 867, 898, 904, 908, 920, 923, 970, 974, 982, 1006, 1022, 1042, 1062, 1082, 1088, 1108, 1132, 1138, 1144, 1162, 1187, 1198, 1222, 1242, 1264, 1274, 1289, 1289, 1297, 1299, 1314, 1323, 1340, 1352, 1360, 1388, 1395, 1400, 1405, 1410, 1416, 1430, 1443, 1457, 1459, 1461, 1469, 1470, 1476, 1478, 1485, 1491, 1498, 1503, 1507, 1512, 1521, 1581, 1643, 3020, 3027, 3028, 3028, 3029, 3033, 3036, 3051, 3056, 3077, 3084, 3088, 3100, 3103, 3104, 3110, 3110, 3112, 3114, 3114, 3115, 3115, 3124, 3166, 3185, 3194, 3817
Zero-point energy: 258.0 kcal/mol
Entropy at 298.15 K (vibrations below 60 cm^-1 counted as 60): 661.7 J/(mol K)
Rotational constants (GHz): 0.795, 0.106, 0.101

48
C[C@]1(O)CCCO[C@H](Oc2cc([Si](C)(C)C)ccn2)CC1 C16H27NO3Si
C -0.9874 5.1207 3.1151
C -1.2101 3.9840 2.1237
O -2.3347 4.2948 1.2918
C -1.6450 2.7233 2.8772
C -0.5375 1.9541 3.6074
C 0.0293 0.7654 2.8444
O 0.7211 1.1139 1.6516
C -0.0988 1.3791 0.5506
O 0.3678 0.6245 -0.5605
C 0.1030 -0.7017 -0.5686
C 0.6624 -1.4311 -1.6283
C 0.4169 -2.7915 -1.7177
Si 1.1057 -3.8416 -3.1159
C -0.3222 -4.4407 -4.1586
C 2.2715 -2.8095 -4.1423
C 2.0069 -5.2993 -2.3762
C -0.3928 -3.3570 -0.7137
C -0.8933 -2.5507 0.2866
N -0.6545 -1.2297 0.3720
C 0.0038 2.8302 0.1180
C 0.0480 3.8290 1.2664
H -1.9022 5.3064 3.6758
H -0.1888 4.8799 3.8170
H -0.7048 6.0365 2.5925
H -2.1768 5.1534 0.8908
H -2.4043 3.0425 3.5926
H -2.1624 2.0667 2.1777
H -0.9406 1.5526 4.5400
H 0.2778 2.6226 3.8924
H 0.7659 0.2524 3.4615
H -0.7650 0.0562 2.5988
H -1.1207 1.0736 0.7671
H 1.2738 -0.9037 -2.3472
H 0.0286 -5.0652 -4.9818
H -1.0217 -5.0312 -3.5651
H -0.8732 -3.6006 -4.5828
H 2.6931 -3.4084 -4.9510
H 1.7628 -1.9569 -4.5938
H 3.0996 -2.4297 -3.5424
H 1.3476 -5.8912 -1.7398
H 2.8511 -4.9719 -1.7687
H 2.3886 -5.9554 -3.1601
H -0.6288 -4.4128 -0.7104
H -1.5177 -2.9632 1.0689
H 0.9288 2.9258 -0.4521
H -0.8233 3.0520 -0.5566
H 0.2609 4.8141 0.8397
H 0.8919 3.5889 1.9142

C[C@]1(O)CCCO[C@@H](Oc2cc([Si](C)(C)C)ccn2)CC1, C16H27NO3Si

Vibrational wavenumbers, cm⁻¹: 10, 18, 37, 44, 80, 87, 129, 154, 157, 166, 171, 180, 183, 188, 201, 204, 225, 235, 249, 255, 269, 291, 343, 353, 360, 380, 388, 409, 416, 456, 470, 511, 538, 549, 587, 619, 631, 669, 678, 688, 704, 706, 708, 720, 755, 770, 776, 837, 845, 854, 863, 866, 866, 869, 898, 904, 908, 918, 957, 966, 986, 1003, 1012, 1033, 1049, 1085, 1092, 1117, 1127, 1130, 1144, 1164, 1190, 1212, 1242, 1264, 1266, 1289, 1289, 1290, 1297, 1300, 1310, 1323, 1328, 1363, 1371, 1386, 1389, 1405, 1411, 1412, 1420, 1434, 1452, 1457, 1459, 1460, 1469, 1470, 1474, 1477, 1478, 1484, 1492, 1497, 1507, 1509, 1526, 1580, 1643, 3023, 3027, 3028, 3028, 3030, 3033, 3037, 3039, 3048, 3061, 3067, 3079, 3084, 3093, 3098, 3109, 3110, 3112, 3113, 3115, 3116, 3118, 3126, 3171, 3180, 3195, 3707
Zero-point energy: 258.4 kcal/mol
Entropy at 298.15 K (vibrations below 60 cm^-1 counted as 60): 653.6 J/(mol K)
Rotational constants (GHz): 0.575, 0.127, 0.116

48
C[C@]1(O)CCCO[C@@H](Oc2cc([Si](C)(C)C)ccn2)CC1 C16H27NO3Si
C -2.7041 -4.0495 -1.4293
C -2.2199 -3.1237 -0.3227
O -0.8125 -3.0493 -0.5114
C -2.5669 -3.7603 1.0465
C -1.5642 -3.5512 2.1829
C -1.3568 -2.1307 2.6713
O -0.8304 -1.3126 1.6269
C -1.6871 -0.2711 1.2066
O -0.9904 0.4015 0.1908
C 0.0353 1.2129 0.5713
C 0.8810 1.6493 -0.4512
C 1.9304 2.5049 -0.1403
Si 3.0963 3.1088 -1.4875
C 2.0984 4.0407 -2.7599
C 3.9074 1.6249 -2.2754
C 4.3808 4.2263 -0.7253
C 2.0661 2.8743 1.2078
C 1.1729 2.3811 2.1408
N 0.1604 1.5553 1.8375
C -2.9897 -0.7698 0.6199
C -2.8864 -1.7500 -0.5453
H -3.7602 -4.2869 -1.2994
H -2.5660 -3.5789 -2.4022
H -2.1287 -4.9735 -1.4068
H -0.4847 -2.3894 0.1139
H -2.6348 -4.8393 0.8946
H -3.5656 -3.4360 1.3539
H -1.8862 -4.1475 3.0403
H -0.5977 -3.9484 1.8705
H -0.6311 -2.1196 3.4853
H -2.2864 -1.7023 3.0530
H -1.8642 0.4039 2.0467
H 0.6948 1.2991 -1.4582
H 1.5913 4.8956 -2.3115
H 1.3383 3.4007 -3.2101
H 2.7405 4.4101 -3.5611
H 3.1624 0.9359 -2.6756
H 4.5578 1.9281 -3.0974
H 4.5107 1.0771 -1.5508
H 3.9257 5.1033 -0.2632
H 5.0757 4.5780 -1.4894
H 4.9628 3.7059 0.0363
H 2.8585 3.5354 1.5302
H 1.2593 2.6503 3.1857
H -3.5763 -1.2081 1.4287
H -3.5421 0.1128 0.2918
H -2.3645 -1.2797 -1.3799
H -3.9101 -1.9378 -0.8792

Cc1cc(C(F)F)nc(C(F)F)c1Cl, C8H6ClF4N

Vibrational wavenumbers, cm⁻¹: 5, 60, 70, 106, 144, 157, 166, 180, 244, 255, 281, 314, 359, 413, 460, 491, 548, 578, 583, 623, 699, 738, 761, 795, 909, 961, 1011, 1051, 1065, 1088, 1093, 1106, 1129, 1164, 1226, 1286, 1322, 1382, 1391, 1394, 1406, 1428, 1442, 1487, 1488, 1508, 1611, 1643, 3050, 3118, 3129, 3134, 3147, 3200
Zero-point energy: 83.5 kcal/mol
Entropy at 298.15 K (vibrations below 60 cm^-1 counted as 60): 480.7 J/(mol K)
Rotational constants (GHz): 0.930, 0.388, 0.304

20
Cc1cc(C(F)F)nc(C(F)F)c1Cl C8H6ClF4N
C -1.2665 -2.4324 -0.6023
C -0.5903 -1.1412 -0.2684
C -0.4396 -0.7146 1.0446
C 0.1904 0.4944 1.3043
C 0.3650 0.9793 2.7141
F -0.8453 1.0933 3.3216
F 1.0743 0.0723 3.4357
N 0.6693 1.2920 0.3553
C 0.5360 0.8997 -0.9129
C 1.1075 1.8695 -1.9144
F 0.1510 2.2987 -2.7743
F 2.0818 1.2854 -2.6546
C -0.0807 -0.2996 -1.2626
Cl -0.2262 -0.7675 -2.9123
H -1.5879 -2.9391 0.3035
H -0.5938 -3.0864 -1.1557
H -2.1340 -2.2557 -1.2371
H -0.8107 -1.3167 1.8623
H 0.8733 1.9394 2.7507
H 1.5265 2.7291 -1.3972

N#Cc1ccc([C@H]2O[C@H]2c2ccco2)cc1, C13H9NO2

Vibrational wavenumbers, cm⁻¹: 21, 30, 61, 91, 120, 163, 172, 230, 268, 356, 403, 409, 441, 503, 535, 555, 575, 608, 649, 652, 682, 728, 751, 779, 823, 833, 857, 879, 882, 893, 905, 922, 970, 979, 996, 1025, 1040, 1082, 1102, 1125, 1132, 1172, 1195, 1213, 1222, 1240, 1255, 1273, 1321, 1336, 1386, 1415, 1440, 1470, 1551, 1552, 1613, 1651, 1664, 2280, 3127, 3138, 3183, 3205, 3212, 3221, 3264, 3278, 3295
Zero-point energy: 117.8 kcal/mol
Entropy at 298.15 K (vibrations below 60 cm^-1 counted as 60): 475.8 J/(mol K)
Rotational constants (GHz): 0.932, 0.337, 0.290

25
N#Cc1ccc([C@H]2O[C@H]2c2ccco2)cc1 C13H9NO2
N -0.3404 -5.2570 1.0455
C -0.5451 -4.1239 0.9197
C -0.7979 -2.7207 0.7625
C -1.6730 -2.2795 -0.2328
C -1.9133 -0.9230 -0.3786
C -1.2805 0.0014 0.4530
C -1.5452 1.4467 0.2543
O -0.8418 2.3677 1.0834
C -0.5339 2.3719 -0.3055
C 0.8197 1.9328 -0.6650
C 1.9160 1.5900 0.0548
C 2.9280 1.2563 -0.9031
C 2.3640 1.4259 -2.1218
O 1.0733 1.8421 -1.9996
C -0.4163 -0.4454 1.4486
C -0.1738 -1.8024 1.6067
H -2.1555 -2.9983 -0.8786
H -2.5926 -0.5785 -1.1469
H -2.5838 1.7109 0.0836
H -0.9041 3.2323 -0.8531
H 1.9926 1.5911 1.1266
H 3.9359 0.9378 -0.7069
H 2.7220 1.3012 -3.1264
H 0.0526 0.2758 2.1006
H 0.4933 -2.1553 2.3793